Reaction thermochemistry (computed, isolated molecules, 298.15 K, from a machine-learned potential, ±0.02 eV):

reaction: type | ΔH (eV) | ΔG (eV)
COCC(=O)COC + C = CCOC + COCC=O: exchange of groups with methane | 0.288 | 0.185
COCC(=O)COC + ClCl = COCC(=O)COCCl + Cl: chlorination of a saturated carbon | -1.424 | -1.387
COCC(=O)COC + [H][H] = COCC(O)COC: hydrogenation of the C=O bond | -0.848 | -0.452
COCC(=O)COC + C = COC + COCC(C)=O: exchange of groups with methane | 0.084 | 0.003